**Geometry, calculated (isolated molecules, Å, at the energy minimum)**

24
C9H10N2O3
N 1.1223 0.1481 2.9412
H -1.6815 -0.7744 -0.9520
H -1.3917 -0.8280 3.3092
C -0.9391 -1.1732 -2.9169
H 0.0240 -1.3807 -4.8219
H -0.0409 1.7795 2.4031
O 1.1423 1.7033 0.2785
H -1.0604 0.5686 4.3468
C 0.2364 0.1564 -1.2832
C 1.1799 -0.1702 -3.4765
N -0.4170 0.2661 1.0637
O 1.5985 0.7500 3.8868
H -2.2333 0.7058 3.0261
O 1.5677 -0.8683 2.4393
C 1.2547 0.3857 -2.2074
C 0.3823 0.7811 0.0616
H -0.7413 -0.6793 0.9504
C -1.2919 0.2571 3.3324
H -1.7969 -1.7679 -3.1958
H 1.9731 0.0051 -4.1889
C -0.8642 -0.6213 -1.6434
C -0.1983 0.7067 2.3895
H 2.0914 1.0010 -1.9103
C 0.0838 -0.9512 -3.8321
SMILES: C[C@H](NC(=O)c1ccccc1)[N+](=O)[O-]

23
C9H11NOS
H -1.4684 -0.0480 -0.2065
C 0.2635 -0.9827 1.4860
H -3.1036 2.2106 0.0223
S -1.4836 1.1434 -3.1260
H 2.8416 -0.3458 -0.6058
H 2.5900 -3.1680 2.6186
H 3.8795 -2.1371 0.7744
O 1.1396 1.4194 -1.0768
C 0.9854 -0.4049 0.4416
C 2.8676 -1.8147 0.9739
C 0.8426 -1.9747 2.2687
H -0.7363 -0.6413 1.7167
C 2.2938 -0.8182 0.1965
H -3.4908 2.6043 -1.6612
H -0.1490 1.2177 -3.1991
C 0.4248 0.6666 -0.4350
H -3.5693 0.9307 -1.1104
H -1.0237 2.6259 -1.3137
H 0.2829 -2.4118 3.0834
C -1.5668 1.6883 -1.3797
N -0.9371 0.7656 -0.4691
C -3.0247 1.8702 -1.0087
C 2.1421 -2.3954 2.0099
SMILES: C[C@H](S)NC(=O)c1ccccc1

27
C11H13NO2
C 0.3876 -0.8603 -0.1717
H 1.8739 2.0491 3.1893
O 1.3311 2.7987 -1.4000
C -2.5652 -2.9897 -1.1004
C 2.0470 0.9091 -0.1058
O 1.2166 -1.6853 0.1816
H 0.0912 1.0729 -0.8163
H 0.5217 1.6589 2.1299
C 1.5573 1.9940 2.1497
H 3.4889 1.3700 1.4070
H 2.4149 0.0402 1.8014
C 2.2135 2.2344 -0.7992
C -1.0236 -1.2400 -0.4876
H 3.2174 2.6821 -0.7093
C -3.6131 -2.0738 -1.0878
H -2.7548 -4.0249 -1.3456
H 1.5881 3.0039 1.7379
C -2.0764 -0.3255 -0.4687
H -4.1820 -0.0328 -0.7426
C -3.3685 -0.7436 -0.7662
C -1.2762 -2.5759 -0.7944
H 2.7388 0.2013 -0.5766
C 2.4484 1.0389 1.3697
N 0.6934 0.4585 -0.2921
H -1.9030 0.7071 -0.1976
H -4.6178 -2.3964 -1.3213
H -0.4491 -3.2710 -0.7833
SMILES: CC[C@H](C=O)NC(=O)c1ccccc1

30
C11H16N2O
C 0.3725 -1.7832 -2.7561
H 2.1074 -4.6928 -2.6955
H -0.8263 3.9132 1.8904
C -0.8515 3.7803 0.8087
C -0.2023 2.4727 0.3773
N 0.3305 0.8561 2.9050
H -0.1635 2.4225 -0.7107
H -1.9754 1.2797 0.4656
O -1.3113 0.2170 -1.7094
N -0.3517 0.0244 0.3274
C 1.3838 -3.6528 -0.9638
C 1.5729 -3.8273 -2.3300
C -1.0128 1.0917 2.3693
C 1.0657 -2.8906 -3.2256
H -0.3390 4.6307 0.3623
C 0.7001 -2.5378 -0.4922
H 0.4038 -0.3593 0.8706
H 0.8310 2.4216 0.7307
H -0.0442 -1.0512 -3.4326
H 0.5396 -2.4265 0.5717
H 1.7616 -4.3862 -0.2657
H -1.6220 0.2209 2.6094
H 0.2762 0.5434 3.8640
C -0.5563 -0.3742 -0.9495
H -1.8945 3.8169 0.4924
C -0.9571 1.2315 0.8543
H 1.2080 -3.0267 -4.2882
H 0.8674 1.7130 2.9105
C 0.1952 -1.5945 -1.3866
H -1.5077 1.9676 2.7967
SMILES: CC[C@H](CN)NC(=O)c1ccccc1

25
C10H12ClNO
C 2.4411 2.2100 -0.9596
H 1.1174 4.4230 1.2382
H -0.2050 -2.3292 1.7631
C -0.9887 -3.0349 1.4933
C 1.4142 1.2727 -0.9752
H 3.3141 2.0606 -1.5784
O -1.9943 0.8571 0.1351
C -1.5634 -1.7849 -0.6098
N -0.5593 -0.7953 -0.4498
H -1.9114 -2.7075 1.9714
H -1.9310 -3.8463 -0.2744
Cl -1.9441 -2.0197 -2.3733
H -0.7275 2.7547 1.1785
H -2.4769 -1.3954 -0.1724
H -0.2391 -3.4543 -0.4969
C 1.2019 3.5410 0.6199
C 0.1713 2.6123 0.5967
H 3.1410 4.0643 -0.1403
H 0.3821 -1.0304 -0.7091
C 0.2785 1.4663 -0.1896
H 1.4943 0.4171 -1.6325
C -1.1618 -3.1202 -0.0171
C 2.3398 3.3392 -0.1558
H -0.7250 -4.0086 1.9010
C -0.8681 0.5084 -0.1628
SMILES: CC[C@H](Cl)NC(=O)c1ccccc1

25
C10H12FNO
H -0.1560 -1.6475 0.7899
C 1.8050 0.8084 2.0780
N -0.0883 0.2599 -1.0058
H 2.3751 -1.7445 4.2301
H -3.6467 -0.3932 -2.7267
C 0.5601 -1.1525 1.4319
C 2.3302 0.1175 3.1609
C 1.9699 -1.2084 3.3837
C -0.4780 0.8975 -2.2137
C -2.8746 0.1319 -2.1685
H 2.0597 1.8415 1.8921
F 0.6251 0.9915 -3.0649
H -1.2102 -0.8851 -3.1143
H -1.6902 0.5987 -3.9143
C 0.9255 0.1739 1.2018
C -1.5619 0.1341 -2.9377
H 0.7850 -2.8642 2.7031
H -2.7647 -0.3541 -1.2006
H -0.7730 1.9147 -1.9678
H -3.2217 1.1497 -1.9918
C 0.4012 0.9809 0.0574
H 0.1399 -0.7179 -1.0584
C 1.0805 -1.8405 2.5225
O 0.3923 2.1954 0.0790
H 3.0159 0.6122 3.8339
SMILES: CC[C@H](F)NC(=O)c1ccccc1